# Calculated bond strengths (gas phase, 298.15 K, ±0.02 eV)

## C1COC(C2CC2)=N1

bond	radicals formed	bond dissociation enthalpy (eV)
C-C	[C]1=NCCO1 + [CH]1CC1	5.139
C-H	[CH]1CC1C1=NCCO1 + [H]	4.733
C-H	C1COC([C]2CC2)=N1 + [H]	4.528
C-H	[CH]1CN=C(C2CC2)O1 + [H]	4.127
C-H	[CH]1COC(C2CC2)=N1 + [H]	3.795

## C=CC(=O)C=CCO

bond	radicals formed	bond dissociation enthalpy (eV)
C-H	[CH]=CC(=O)C=CCO + [H]	4.776
C-H	C=CC(=O)[C]=CCO + [H]	4.669
C-H	C=[C]C(=O)C=CCO + [H]	4.659
C-H	C=CC(=O)C=[C]CO + [H]	4.606
O-H	C=CC(=O)C=CC[O] + [H]	4.569
C-C	[CH]=CC(=O)C=C + [CH2]O	4.228
C-C	C=C[C]=O + [CH]=CCO	4.159
C-C	[CH]=C + O=[C]C=CCO	4.100
C-O	[CH2]C=CC(=O)C=C + [OH]	3.280
C-H	C=CC(=O)C=C[CH]O + [H]	3.266